## Calculated enthalpies of homolysis (isolated molecules, 298.15 K, ±0.5 kcal/mol)

### NCc1cnccc1F

| bond | radicals formed | enthalpy of homolysis (kcal/mol) |
| --- | --- | --- |
| C-N | [NH2] + [CH2]c1cnccc1F | 73.8 |
| C-H | N[CH]c1cnccc1F + [H] | 80.7 |
| C-C | [CH2]N + Fc1[c]cncc1 | 98.7 |
| N-H | [NH]Cc1cnccc1F + [H] | 100.6 |
| C-H | NCc1[c]nccc1F + [H] | 107.6 |
| C-H | NCc1cn[c]cc1F + [H] | 107.8 |
| C-H | NCc1cnc[c]c1F + [H] | 115.5 |
| C-F | NCc1[c]ccnc1 + [F] | 126.4 |

### C=CC=CC(=C)C

| bond | radicals formed | enthalpy of homolysis (kcal/mol) |
| --- | --- | --- |
| C-C | C=[C]C=CC=C + [CH3] | 87.3 |
| C-H | [CH2]C(=C)C=CC=C + [H] | 90.9 |
| C-H | C=[C]C=CC(=C)C + [H] | 98.9 |
| C-H | C=C[C]=CC(=C)C + [H] | 102.8 |
| C-H | C=CC=[C]C(=C)C + [H] | 105.0 |
| C-H | [CH]=CC=CC(=C)C + [H] | 111.8 |
| C-H | [CH]=C(C)C=CC=C + [H] | 112.7 |
| C-C | [CH]=CC=C + C=[C]C | 115.1 |
| C-C | [CH]=C + [CH]=CC(=C)C | 116.9 |

### N#CCCCCC(=O)O

| bond | radicals formed | enthalpy of homolysis (kcal/mol) |
| --- | --- | --- |
| C-C | [CH2]C#N + [CH2]CCC(=O)O | 83.2 |
| C-C | [CH2]CCC#N + [CH2]C(=O)O | 86.1 |
| C-C | [CH2]CC#N + [CH2]CC(=O)O | 90.6 |
| C-H | N#C[CH]CCCC(=O)O + [H] | 92.2 |
| C-C | [CH2]CCCC#N + O=[C]O | 92.6 |
| C-H | N#CCCC[CH]C(=O)O + [H] | 94.0 |
| C-H | N#CCC[CH]CC(=O)O + [H] | 99.5 |
| C-H | N#CC[CH]CCC(=O)O + [H] | 100.2 |
| C-O | N#CCCCC[C]=O + [OH] | 109.2 |
| O-H | N#CCCCCC([O])=O + [H] | 109.5 |
| C-C | [C]#N + [CH2]CCCC(=O)O | 121.0 |

### OCc1nc2c(o1)CCC(Cl)C2

| bond | radicals formed | enthalpy of homolysis (kcal/mol) |
| --- | --- | --- |
| C-O | [OH] + [CH2]c1nc2c(o1)CCC(Cl)C2 | 80.2 |
| C-H | O[CH]c1nc2c(o1)CCC(Cl)C2 + [H] | 81.1 |
| C-Cl | OCc1nc2c(o1)CC[CH]C2 + [Cl] | 84.9 |
| C-H | OCc1nc2c(o1)[CH]CC(Cl)C2 + [H] | 86.3 |
| C-H | OCc1nc2c(o1)CCC(Cl)[CH]2 + [H] | 87.7 |
| C-H | OCc1nc2c(o1)CC[C](Cl)C2 + [H] | 96.7 |
| C-H | OCc1nc2c(o1)C[CH]C(Cl)C2 + [H] | 98.9 |
| O-H | [O]Cc1nc2c(o1)CCC(Cl)C2 + [H] | 107.6 |
| C-C | [CH2]O + ClC1CCc2o[c]nc2C1 | 108.3 |